Proton affinity by substituent, calculated (gas phase, 298.15 K, from a machine-learned potential, ±0.5 kcal/mol)

| substituent | molecule | product | proton affinity (kcal/mol) |
| --- | --- | --- | --- |
| 4-fluorophenyl | O=S(=O)(O)Cc1ccc(F)cc1 | O=S(=O)([OH2+])Cc1ccc(F)cc1 | 171.7 |
| trimethylsilyl | C[Si](C)(C)CS(=O)(=O)O | C[Si](C)(C)CS(=O)(=O)[OH2+] | 181.0 |
| methyl | CCS(=O)(=O)O | CCS(=O)(=O)[OH2+] | 170.2 |
| 4-(trifluoromethyl)phenyl | O=S(=O)(O)Cc1ccc(C(F)(F)F)cc1 | O=S(=O)([OH2+])Cc1ccc(C(F)(F)F)cc1 | 168.7 |
| ethyl | CCCS(=O)(=O)O | CCCS(=O)(=O)[OH2+] | 171.8 |
| silyl | O=S(=O)(O)C[SiH3] | O=S(=O)([OH2+])C[SiH3] | 172.8 |
| 4-pyridyl | O=S(=O)(O)Cc1ccncc1 | O=S(=O)([OH2+])Cc1ccncc1 | 167.9 |
| 4-chlorophenyl | O=S(=O)(O)Cc1ccc(Cl)cc1 | O=S(=O)([OH2+])Cc1ccc(Cl)cc1 | 171.5 |
| isopropenyl | C=C(C)CS(=O)(=O)O | C=C(C)CS(=O)(=O)[OH2+] | 171.7 |
| ethynyl | C#CCS(=O)(=O)O | C#CCS(=O)(=O)[OH2+] | 165.7 |
| 4-methylphenyl | Cc1ccc(CS(=O)(=O)O)cc1 | Cc1ccc(CS(=O)(=O)[OH2+])cc1 | 175.5 |
| vinyl | C=CCS(=O)(=O)O | C=CCS(=O)(=O)[OH2+] | 170.4 |
| difluoromethyl | O=S(=O)(O)CC(F)F | O=S(=O)([OH2+])CC(F)F | 161.7 |
| isopropyl | CC(C)CS(=O)(=O)O | CC(C)CS(=O)(=O)[OH2+] | 173.9 |
| phenyl | O=S(=O)(O)Cc1ccccc1 | O=S(=O)([OH2+])Cc1ccccc1 | 173.6 |
| propynyl | CC#CCS(=O)(=O)O | CC#CCS(=O)(=O)[OH2+] | 170.0 |
| propargyl | C#CCCS(=O)(=O)O | C#CCCS(=O)(=O)[OH2+] | 173.3 |
| cyano | N#CCS(=O)(=O)O | N#CCS(=O)(=O)[OH2+] | 154.5 |
| dihydroxyboryl | O=S(=O)(O)CB(O)O | O=S(=O)([OH2+])CB(O)O | 174.7 |
| hydroxy | O=S(=O)(O)CO | O=S(=O)([OH2+])CO | 166.5 |